**Calculated conformers (gas phase, atoms numbered as in the SMILES, hydrogens last, from a machine-learned potential, ±0.4 kJ/mol)**

O=C(CCl)NCc1ccncc1

| conformer | shape | energy above the lowest (kJ/mol) |
| --- | --- | --- |
| 1 | O1-C2-C3-Cl4 178°; O1-C2-N5-C6 -1°; C2-N5-C6-C7 -94°; N5-C6-C7-C8 -114° | 0.0 |
| 2 | O1-C2-C3-Cl4 -179°; O1-C2-N5-C6 -2°; C2-N5-C6-C7 -91°; N5-C6-C7-C8 75° | 0.1 |
| 3 | O1-C2-C3-Cl4 -176°; O1-C2-N5-C6 1°; C2-N5-C6-C7 97°; N5-C6-C7-C8 121° | 0.2 |

C[C@@H]1C[C@@H]1S(=O)(=O)C[P@@](C)[C@@]1(O)c2ocnc2C[C@@H]1N(C)C

| conformer | shape | energy above the lowest (kJ/mol) |
| --- | --- | --- |
| 1 | C3-C4-S5-O6 -154°; C4-S5-C8-P9 67°; S5-C8-P9-C10 85°; C8-P9-C11-O12 -54°; P9-C11-O12-H35 -121°; hydrogen bond O12-H···N20 1.91 Å | 0.0 |
| 2 | C3-C4-S5-O6 -24°; C4-S5-C8-P9 -59°; S5-C8-P9-C10 165°; C8-P9-C11-O12 83°; P9-C11-O12-H35 -52°; hydrogen bond O12-H···O7 1.85 Å | 7.7 |
| 3 | C3-C4-S5-O6 -151°; C4-S5-C8-P9 -174°; S5-C8-P9-C10 172°; C8-P9-C11-O12 -154°; P9-C11-O12-H35 -124°; hydrogen bond O12-H···N20 1.95 Å | 9.9 |
| 4 | C3-C4-S5-O6 -21°; C4-S5-C8-P9 -57°; S5-C8-P9-C10 105°; C8-P9-C11-O12 -161°; P9-C11-O12-H35 -120°; hydrogen bond O12-H···N20 1.98 Å | 12.0 |
| 5 | C3-C4-S5-O6 -150°; C4-S5-C8-P9 110°; S5-C8-P9-C10 178°; C8-P9-C11-O12 -155°; P9-C11-O12-H35 -119°; hydrogen bond O12-H···N20 1.96 Å | 13.5 |

C[C@@H]1C[C@@H]1S(=O)(=O)C[P@@](C)[C@@]1(O)c2ocnc2C[C@H]1N(C)C

| conformer | shape | energy above the lowest (kJ/mol) |
| --- | --- | --- |
| 1 | C3-C4-S5-O6 -24°; C4-S5-C8-P9 82°; S5-C8-P9-C10 -46°; C8-P9-C11-O12 -80°; P9-C11-O12-H35 62°; hydrogen bond O12-H···O7 1.78 Å | 0.0 |
| 2 | C3-C4-S5-O6 -155°; C4-S5-C8-P9 67°; S5-C8-P9-C10 90°; C8-P9-C11-O12 -172°; P9-C11-O12-H35 71° | 3.8 |
| 3 | C3-C4-S5-O6 108°; C4-S5-C8-P9 -88°; S5-C8-P9-C10 61°; C8-P9-C11-O12 -176°; P9-C11-O12-H35 -49° | 9.1 |
| 4 | C3-C4-S5-O6 -154°; C4-S5-C8-P9 65°; S5-C8-P9-C10 89°; C8-P9-C11-O12 -64°; P9-C11-O12-H35 68° | 9.3 |
| 5 | C3-C4-S5-O6 -16°; C4-S5-C8-P9 -61°; S5-C8-P9-C10 91°; C8-P9-C11-O12 -176°; P9-C11-O12-H35 -53° | 15.5 |

C[C@@H]1C[C@@H]1S(=O)(=O)C[P@@](C)[C@]1(O)c2ocnc2C[C@H]1N(C)C

| conformer | shape | energy above the lowest (kJ/mol) |
| --- | --- | --- |
| 1 | C3-C4-S5-O6 104°; C4-S5-C8-P9 175°; S5-C8-P9-C10 162°; C8-P9-C11-O12 -34°; P9-C11-O12-H35 124°; hydrogen bond O12-H···N20 1.85 Å | 0.0 |
| 2 | C3-C4-S5-O6 106°; C4-S5-C8-P9 -174°; S5-C8-P9-C10 90°; C8-P9-C11-O12 59°; P9-C11-O12-H35 121°; hydrogen bond O12-H···N20 1.99 Å | 10.2 |
| 3 | C3-C4-S5-O6 -162°; C4-S5-C8-P9 56°; S5-C8-P9-C10 -74°; C8-P9-C11-O12 -60°; P9-C11-O12-H35 122°; hydrogen bond O12-H···N20 1.89 Å | 15.2 |
| 4 | C3-C4-S5-O6 -28°; C4-S5-C8-P9 -175°; S5-C8-P9-C10 175°; C8-P9-C11-O12 82°; P9-C11-O12-H35 -60°; hydrogen bond O12-H···O6 1.84 Å | 16.8 |
| 5 | C3-C4-S5-O6 104°; C4-S5-C8-P9 176°; S5-C8-P9-C10 -53°; C8-P9-C11-O12 -63°; P9-C11-O12-H35 85°; hydrogen bond O12-H···O6 1.95 Å | 18.0 |

C[C@@H]1C[C@@H]1S(=O)(=O)C[P@](C)[C@]1(O)c2ocnc2C[C@@H]1N(C)C

| conformer | shape | energy above the lowest (kJ/mol) |
| --- | --- | --- |
| 1 | C3-C4-S5-O6 100°; C4-S5-C8-P9 -178°; S5-C8-P9-C10 44°; C8-P9-C11-O12 74°; P9-C11-O12-H35 -65°; hydrogen bond O12-H···O7 1.83 Å | 0.0 |
| 2 | C3-C4-S5-O6 -24°; C4-S5-C8-P9 -76°; S5-C8-P9-C10 45°; C8-P9-C11-O12 79°; P9-C11-O12-H35 -63°; hydrogen bond O12-H···O7 1.79 Å | 6.6 |
| 3 | C3-C4-S5-O6 -9°; C4-S5-C8-P9 -77°; S5-C8-P9-C10 47°; C8-P9-C11-O12 78°; P9-C11-O12-H35 -64°; hydrogen bond O12-H···O6 1.79 Å | 11.0 |
| 4 | C3-C4-S5-O6 121°; C4-S5-C8-P9 170°; S5-C8-P9-C10 39°; C8-P9-C11-O12 79°; P9-C11-O12-H35 -61°; hydrogen bond O12-H···O6 1.79 Å | 17.4 |
| 5 | C3-C4-S5-O6 -29°; C4-S5-C8-P9 -65°; S5-C8-P9-C10 -89°; C8-P9-C11-O12 56°; P9-C11-O12-H35 35° | 19.9 |

C=C(C)COC(=N)CCO

| conformer | shape | energy above the lowest (kJ/mol) |
| --- | --- | --- |
| 1 | C1-C2-C4-O5 -125°; C2-C4-O5-C6 -177°; C4-O5-C6-N7 -3°; O5-C6-C8-C9 170°; C6-C8-C9-O10 63°; hydrogen bond O10-H···N7 2.09 Å | 0.0 |
| 2 | C1-C2-C4-O5 -120°; C2-C4-O5-C6 -178°; C4-O5-C6-N7 1°; O5-C6-C8-C9 53°; C6-C8-C9-O10 -74° | 1.4 |
| 3 | C1-C2-C4-O5 7°; C2-C4-O5-C6 -177°; C4-O5-C6-N7 1°; O5-C6-C8-C9 60°; C6-C8-C9-O10 -73° | 2.6 |
| 4 | C1-C2-C4-O5 126°; C2-C4-O5-C6 -178°; C4-O5-C6-N7 0°; O5-C6-C8-C9 61°; C6-C8-C9-O10 -72° | 3.0 |
| 5 | C1-C2-C4-O5 -122°; C2-C4-O5-C6 -175°; C4-O5-C6-N7 0°; O5-C6-C8-C9 85°; C6-C8-C9-O10 63° | 3.4 |